Acidities (computed, gas phase, 298.15 K, ±0.5 kcal/mol)

**O=C(O)c1noc(S)n1**

ion formed           atom  deprotonation enthalpy (kcal/mol)
O=C(O)c1noc([S-])n1  S     307.9
O=C([O-])c1noc(S)n1  O     331.1

**O=C(NCS)NCc1ccccc1**

ion formed             atom  deprotonation enthalpy (kcal/mol)
O=C(NC[S-])NCc1ccccc1  S     337.6
O=C([N-]Cc1ccccc1)NCS  N     348.5
O=C([N-]CS)NCc1ccccc1  N     349.3

**COC1CCC(CN)CC1**

ion formed          atom  deprotonation enthalpy (kcal/mol)
COC1CCC(C[NH-])CC1  N     393.3

**COC(=O)c1ccc(C(=O)O)nn1**

ion formed                  atom  deprotonation enthalpy (kcal/mol)
COC(=O)c1ccc(C(=O)[O-])nn1  O     335.4

**CC(=O)CCC(C=O)CC(C)=O**

ion formed                  atom  deprotonation enthalpy (kcal/mol)
CC(=O)CC[C-](C=O)CC(C)=O    C     348.0
CC(=O)[CH-]C(C=O)CCC(C)=O   C     350.3
CC(=O)[CH-]CC(C=O)CC(C)=O   C     353.3
[CH2-]C(=O)CC(C=O)CCC(C)=O  C     355.4
[CH2-]C(=O)CCC(C=O)CC(C)=O  C     358.5

**OC(O)CCCl**

ion formed    atom  deprotonation enthalpy (kcal/mol)
[O-]C(O)CCCl  O     356.2

**CC(=O)NC1COC(NC(C)=O)C1**

ion formed                    atom  deprotonation enthalpy (kcal/mol)
CC(=O)[N-]C1CC(NC(C)=O)CO1    N     344.7
CC(=O)[N-]C1COC(NC(C)=O)C1    N     346.4
[CH2-]C(=O)NC1CC(NC(C)=O)CO1  C     359.3
[CH2-]C(=O)NC1COC(NC(C)=O)C1  C     363.7

**O=[N+]([O-])C1C=CCC=C1**

ion formed                 atom  deprotonation enthalpy (kcal/mol)
O=[N+]([O-])[C-]1C=CCC=C1  C     336.4

**CC(=O)NCOC(=O)CC(C)(C)C**

ion formed                    atom  deprotonation enthalpy (kcal/mol)
CC(=O)[N-]COC(=O)CC(C)(C)C    N     351.5
CC(=O)NCOC(=O)[CH-]C(C)(C)C   C     359.4
[CH2-]C(=O)NCOC(=O)CC(C)(C)C  C     366.8

**NC1CCCC(C(=O)O)C1**

ion formed             atom  deprotonation enthalpy (kcal/mol)
NC1CCCC(C(=O)[O-])C1   O     342.4
NC1CCC[C-](C(=O)O)C1   C     365.3
[NH-]C1CCCC(C(=O)O)C1  N     387.5